Conformers of OCCC1=C[C@@H](Oc2ccccc2)C1, computed (isolated molecules, atoms numbered as in the SMILES, hydrogens last, ±0.4 kJ/mol):

conformer: shape, relative energy (kJ/mol)
- 1: H15-O1-C2-C3 -55°; O1-C2-C3-C4 64°; C2-C3-C4-C5 -104°; C5-C6-O7-C8 174°; C6-O7-C8-C9 -4°, 0.00
- 2: H15-O1-C2-C3 50°; O1-C2-C3-C4 -64°; C2-C3-C4-C5 104°; C5-C6-O7-C8 174°; C6-O7-C8-C9 177°, 1.64
- 3: H15-O1-C2-C3 -63°; O1-C2-C3-C4 64°; C2-C3-C4-C5 -104°; C5-C6-O7-C8 49°; C6-O7-C8-C9 -79°, 5.18
- 4: H15-O1-C2-C3 178°; O1-C2-C3-C4 -67°; C2-C3-C4-C5 -127°; C5-C6-O7-C8 174°; C6-O7-C8-C9 -5°, 5.33
- 5: H15-O1-C2-C3 177°; O1-C2-C3-C4 63°; C2-C3-C4-C5 109°; C5-C6-O7-C8 173°; C6-O7-C8-C9 -3°, 6.14